Calculated bond dissociation enthalpy by substituent (isolated molecules, 298.15 K, machine-learned potential, ±0.6 kcal/mol)

substituent: molecule | product | bond dissociation enthalpy (kcal/mol)
2-hydroxyethyl: OCCCc1ccccc1 | OCCCc1cc[c]cc1 + [H] | 112.5
acetoxy: CC(=O)OCc1ccccc1 | CC(=O)OCc1cc[c]cc1 + [H] | 112.7
dimethylamino: CN(C)Cc1ccccc1 | CN(C)Cc1cc[c]cc1 + [H] | 112.8
acetamido: CC(=O)NCc1ccccc1 | CC(=O)NCc1cc[c]cc1 + [H] | 112.8
2-oxopropyl: CC(=O)CCc1ccccc1 | CC(=O)CCc1cc[c]cc1 + [H] | 112.8
oxiranyl: benzyloxirane, c1ccc(CC2CO2)cc1 | [c]1ccc(CC2CO2)cc1 + [H] | 112.8
4-methylphenyl: Cc1ccc(Cc2ccccc2)cc1 | Cc1ccc(Cc2cc[c]cc2)cc1 + [H] | 112.8
4-aminophenyl: Nc1ccc(Cc2ccccc2)cc1 | Nc1ccc(Cc2cc[c]cc2)cc1 + [H] | 112.8
cyclobutyl: benzylcyclobutane, c1ccc(CC2CCC2)cc1 | [c]1ccc(CC2CCC2)cc1 + [H] | 112.8
tert-butyl: CC(C)(C)Cc1ccccc1 | CC(C)(C)Cc1cc[c]cc1 + [H] | 112.8
cyclopropyl: benzylcyclopropane, c1ccc(CC2CC2)cc1 | [c]1ccc(CC2CC2)cc1 + [H] | 112.8
carboxymethyl: O=C(O)CCc1ccccc1 | O=C(O)CCc1cc[c]cc1 + [H] | 112.8
aminomethyl: NCCc1ccccc1 | NCCc1cc[c]cc1 + [H] | 112.9
4-methoxyphenyl: COc1ccc(Cc2ccccc2)cc1 | COc1ccc(Cc2cc[c]cc2)cc1 + [H] | 112.9
isopropenyl: C=C(C)Cc1ccccc1 | C=C(C)Cc1cc[c]cc1 + [H] | 112.9
2-furyl: 2-benzylfuran, c1ccc(Cc2ccco2)cc1 | [c]1ccc(Cc2ccco2)cc1 + [H] | 112.9
propynyl: CC#CCc1ccccc1 | CC#CCc1cc[c]cc1 + [H] | 112.9
2-thienyl: 2-benzylthiophene, c1ccc(Cc2cccs2)cc1 | [c]1ccc(Cc2cccs2)cc1 + [H] | 112.9
methoxycarbonyl: COC(=O)Cc1ccccc1 | COC(=O)Cc1cc[c]cc1 + [H] | 112.9
methylthio: CSCc1ccccc1 | CSCc1cc[c]cc1 + [H] | 112.9
phenoxy: c1ccc(COc2ccccc2)cc1 | [c]1ccc(COc2ccccc2)cc1 + [H] | 112.9
mercapto: SCc1ccccc1 | SCc1cc[c]cc1 + [H] | 112.9
4-fluorophenyl: Fc1ccc(Cc2ccccc2)cc1 | Fc1ccc(Cc2cc[c]cc2)cc1 + [H] | 113.0
4-pyridyl: c1ccc(Cc2ccncc2)cc1 | [c]1ccc(Cc2ccncc2)cc1 + [H] | 113.0
dimethylphosphino: CP(C)Cc1ccccc1 | CP(C)Cc1cc[c]cc1 + [H] | 113.0
fluoromethyl: FCCc1ccccc1 | FCCc1cc[c]cc1 + [H] | 113.0
difluoromethyl: FC(F)Cc1ccccc1 | FC(F)Cc1cc[c]cc1 + [H] | 113.0
bromo: BrCc1ccccc1 | BrCc1cc[c]cc1 + [H] | 113.0
chloromethyl: ClCCc1ccccc1 | ClCCc1cc[c]cc1 + [H] | 113.0
trimethylsilyl: C[Si](C)(C)Cc1ccccc1 | C[Si](C)(C)Cc1cc[c]cc1 + [H] | 113.0
4-(trifluoromethyl)phenyl: FC(F)(F)c1ccc(Cc2ccccc2)cc1 | FC(F)(F)c1ccc(Cc2cc[c]cc2)cc1 + [H] | 113.0
trifluoromethyl: FC(F)(F)Cc1ccccc1 | FC(F)(F)Cc1cc[c]cc1 + [H] | 113.0
nitro: O=[N+]([O-])Cc1ccccc1 | O=[N+]([O-])Cc1cc[c]cc1 + [H] | 113.0
silyl: [SiH3]Cc1ccccc1 | [SiH3]Cc1cc[c]cc1 + [H] | 113.0
4-cyanophenyl: N#Cc1ccc(Cc2ccccc2)cc1 | N#Cc1ccc(Cc2cc[c]cc2)cc1 + [H] | 113.1
carbamoyl: NC(=O)Cc1ccccc1 | NC(=O)Cc1cc[c]cc1 + [H] | 113.1
cyanomethyl: N#CCCc1ccccc1 | N#CCCc1cc[c]cc1 + [H] | 113.1
4-nitrophenyl: O=[N+]([O-])c1ccc(Cc2ccccc2)cc1 | O=[N+]([O-])c1ccc(Cc2cc[c]cc2)cc1 + [H] | 113.1
methylsulfonyl: CS(=O)(=O)Cc1ccccc1 | CS(=O)(=O)Cc1cc[c]cc1 + [H] | 113.1
dihydroxyboryl: OB(O)Cc1ccccc1 | OB(O)Cc1cc[c]cc1 + [H] | 113.1

substituent: molecule, product, bond dissociation enthalpy (kcal/mol)
acetoxy: CC(=O)OCCc1cccc(OC(C)=O)c1, CC(=O)OCCc1c[c]cc(OC(C)=O)c1 + [H], 111.7
dimethylamino: CC(=O)OCCc1cccc(N(C)C)c1, CC(=O)OCCc1c[c]cc(N(C)C)c1 + [H], 112.1
tert-butyl: CC(=O)OCCc1cccc(C(C)(C)C)c1, CC(=O)OCCc1c[c]cc(C(C)(C)C)c1 + [H], 112.2
methoxy: COc1cccc(CCOC(C)=O)c1, COc1c[c]cc(CCOC(C)=O)c1 + [H], 112.3
isopropyl: CC(=O)OCCc1cccc(C(C)C)c1, CC(=O)OCCc1c[c]cc(C(C)C)c1 + [H], 112.4
methylthio: CSc1cccc(CCOC(C)=O)c1, CSc1c[c]cc(CCOC(C)=O)c1 + [H], 112.4
ethyl: CCc1cccc(CCOC(C)=O)c1, CCc1c[c]cc(CCOC(C)=O)c1 + [H], 112.4
amino: CC(=O)OCCc1cccc(N)c1, CC(=O)OCCc1c[c]cc(N)c1 + [H], 112.4
methyl: CC(=O)OCCc1cccc(C)c1, CC(=O)OCCc1c[c]cc(C)c1 + [H], 112.4
cyclopropyl: CC(=O)OCCc1cccc(C2CC2)c1, CC(=O)OCCc1c[c]cc(C2CC2)c1 + [H], 112.5
phenyl: CC(=O)OCCc1cccc(-c2ccccc2)c1, CC(=O)OCCc1c[c]cc(-c2ccccc2)c1 + [H], 112.5
aminomethyl: CC(=O)OCCc1cccc(CN)c1, CC(=O)OCCc1c[c]cc(CN)c1 + [H], 112.5
hydroxymethyl: CC(=O)OCCc1cccc(CO)c1, CC(=O)OCCc1c[c]cc(CO)c1 + [H], 112.5
H: CC(=O)OCCc1ccccc1, CC(=O)OCCc1c[c]ccc1 + [H], 112.6
vinyl: C=Cc1cccc(CCOC(C)=O)c1, C=Cc1c[c]cc(CCOC(C)=O)c1 + [H], 112.7
mercapto: CC(=O)OCCc1cccc(S)c1, CC(=O)OCCc1c[c]cc(S)c1 + [H], 112.7
hydroxy: CC(=O)OCCc1cccc(O)c1, CC(=O)OCCc1c[c]cc(O)c1 + [H], 112.7
carbamoyl: CC(=O)OCCc1cccc(C(N)=O)c1, CC(=O)OCCc1c[c]cc(C(N)=O)c1 + [H], 112.7
acetamido: CC(=O)Nc1cccc(CCOC(C)=O)c1, CC(=O)Nc1c[c]cc(CCOC(C)=O)c1 + [H], 112.7
bromo: CC(=O)OCCc1cccc(Br)c1, CC(=O)OCCc1c[c]cc(Br)c1 + [H], 112.8
acetyl: CC(=O)OCCc1cccc(C(C)=O)c1, CC(=O)OCCc1c[c]cc(C(C)=O)c1 + [H], 112.8
chloro: CC(=O)OCCc1cccc(Cl)c1, CC(=O)OCCc1c[c]cc(Cl)c1 + [H], 112.9
ethynyl: C#Cc1cccc(CCOC(C)=O)c1, C#Cc1c[c]cc(CCOC(C)=O)c1 + [H], 112.9
formyl: CC(=O)OCCc1cccc(C=O)c1, CC(=O)OCCc1c[c]cc(C=O)c1 + [H], 112.9
methoxycarbonyl: COC(=O)c1cccc(CCOC(C)=O)c1, COC(=O)c1c[c]cc(CCOC(C)=O)c1 + [H], 112.9
fluoro: CC(=O)OCCc1cccc(F)c1, CC(=O)OCCc1c[c]cc(F)c1 + [H], 113.0
carboxy: CC(=O)OCCc1cccc(C(=O)O)c1, CC(=O)OCCc1c[c]cc(C(=O)O)c1 + [H], 113.0
methylsulfonyl: CC(=O)OCCc1cccc(S(C)(=O)=O)c1, CC(=O)OCCc1c[c]cc(S(C)(=O)=O)c1 + [H], 113.1
trifluoromethyl: CC(=O)OCCc1cccc(C(F)(F)F)c1, CC(=O)OCCc1c[c]cc(C(F)(F)F)c1 + [H], 113.2
cyano: CC(=O)OCCc1cccc(C#N)c1, CC(=O)OCCc1c[c]cc(C#N)c1 + [H], 113.4
nitro: CC(=O)OCCc1cccc([N+](=O)[O-])c1, CC(=O)OCCc1c[c]cc([N+](=O)[O-])c1 + [H], 113.4

aminomethyl: NCCC(=O)Nc1cccc(C(N)=O)c1, NCCC(=O)Nc1cc[c]c(C(N)=O)c1 + [H], 111.4
cyclopropyl: NC(=O)c1cccc(NC(=O)CC2CC2)c1, NC(=O)c1[c]ccc(NC(=O)CC2CC2)c1 + [H], 111.7
H: CC(=O)Nc1cccc(C(N)=O)c1, CC(=O)Nc1cc[c]c(C(N)=O)c1 + [H], 111.7
ethyl: CCCC(=O)Nc1cccc(C(N)=O)c1, CCCC(=O)Nc1cc[c]c(C(N)=O)c1 + [H], 111.7
hydroxymethyl: NC(=O)c1cccc(NC(=O)CCO)c1, NC(=O)c1[c]ccc(NC(=O)CCO)c1 + [H], 111.7
tert-butyl: CC(C)(C)CC(=O)Nc1cccc(C(N)=O)c1, CC(C)(C)CC(=O)Nc1cc[c]c(C(N)=O)c1 + [H], 111.7
methyl: CCC(=O)Nc1cccc(C(N)=O)c1, CCC(=O)Nc1cc[c]c(C(N)=O)c1 + [H], 111.7
isopropyl: CC(C)CC(=O)Nc1cccc(C(N)=O)c1, CC(C)CC(=O)Nc1cc[c]c(C(N)=O)c1 + [H], 111.7
vinyl: C=CCC(=O)Nc1cccc(C(N)=O)c1, C=CCC(=O)Nc1cc[c]c(C(N)=O)c1 + [H], 111.7
ethynyl: C#CCC(=O)Nc1cccc(C(N)=O)c1, C#CCC(=O)Nc1cc[c]c(C(N)=O)c1 + [H], 111.7
dimethylamino: CN(C)CC(=O)Nc1cccc(C(N)=O)c1, CN(C)CC(=O)Nc1cc[c]c(C(N)=O)c1 + [H], 111.8
methoxy: COCC(=O)Nc1cccc(C(N)=O)c1, COCC(=O)Nc1cc[c]c(C(N)=O)c1 + [H], 111.8
amino: NCC(=O)Nc1cccc(C(N)=O)c1, NCC(=O)Nc1cc[c]c(C(N)=O)c1 + [H], 111.8
hydroxy: NC(=O)c1cccc(NC(=O)CO)c1, NC(=O)c1[c]ccc(NC(=O)CO)c1 + [H], 111.8
mercapto: NC(=O)c1cccc(NC(=O)CS)c1, NC(=O)c1[c]ccc(NC(=O)CS)c1 + [H], 111.8
fluoro: NC(=O)c1cccc(NC(=O)CF)c1, NC(=O)c1[c]ccc(NC(=O)CF)c1 + [H], 111.9
methylthio: CSCC(=O)Nc1cccc(C(N)=O)c1, CSCC(=O)Nc1cc[c]c(C(N)=O)c1 + [H], 111.9
bromo: NC(=O)c1cccc(NC(=O)CBr)c1, NC(=O)c1[c]ccc(NC(=O)CBr)c1 + [H], 111.9
chloro: NC(=O)c1cccc(NC(=O)CCl)c1, NC(=O)c1[c]ccc(NC(=O)CCl)c1 + [H], 111.9
trifluoromethyl: NC(=O)c1cccc(NC(=O)CC(F)(F)F)c1, NC(=O)c1[c]ccc(NC(=O)CC(F)(F)F)c1 + [H], 111.9
carboxy: NC(=O)c1cccc(NC(=O)CC(=O)O)c1, NC(=O)c1[c]ccc(NC(=O)CC(=O)O)c1 + [H], 112.0
nitro: NC(=O)c1cccc(NC(=O)C[N+](=O)[O-])c1, NC(=O)c1[c]ccc(NC(=O)C[N+](=O)[O-])c1 + [H], 112.0
acetoxy: CC(=O)OCC(=O)Nc1cccc(C(N)=O)c1, CC(=O)OCC(=O)Nc1cc[c]c(C(N)=O)c1 + [H], 112.0
formyl: NC(=O)c1cccc(NC(=O)CC=O)c1, NC(=O)c1[c]ccc(NC(=O)CC=O)c1 + [H], 112.0
methoxycarbonyl: COC(=O)CC(=O)Nc1cccc(C(N)=O)c1, COC(=O)CC(=O)Nc1cc[c]c(C(N)=O)c1 + [H], 112.1
cyano: N#CCC(=O)Nc1cccc(C(N)=O)c1, N#CCC(=O)Nc1cc[c]c(C(N)=O)c1 + [H], 112.1
methylsulfonyl: CS(=O)(=O)CC(=O)Nc1cccc(C(N)=O)c1, CS(=O)(=O)CC(=O)Nc1cc[c]c(C(N)=O)c1 + [H], 112.1
acetyl: CC(=O)CC(=O)Nc1cccc(C(N)=O)c1, CC(=O)CC(=O)Nc1cc[c]c(C(N)=O)c1 + [H], 112.1
acetamido: CC(=O)NCC(=O)Nc1cccc(C(N)=O)c1, CC(=O)NCC(=O)Nc1cc[c]c(C(N)=O)c1 + [H], 112.2
carbamoyl: NC(=O)CC(=O)Nc1cccc(C(N)=O)c1, NC(=O)CC(=O)Nc1cc[c]c(C(N)=O)c1 + [H], 113.5